Calculated electron affinities of radicals (isolated molecules, 298.15 K, ±2 kJ/mol)

radical,anion,electron affinity (kJ/mol)
CCOC(=O)[C](C)O,CCOC(=O)[C-](C)O,102
CCOC(=O)[C](O)CC,CCOC(=O)[C-](O)CC,106
C[C](O)C(=O)OCS,C[C-](O)C(=O)OCS,136
CCOC(=O)[C](O)Cl,CCOC(=O)[C-](O)Cl,137
CC[C](O)C(=O)OCS,CC[C-](O)C(=O)OCS,141
C[C](O)C(=O)OCO,C[C-](O)C(=O)OCO,143
CCOC(=O)[C](O)CO,CCOC(=O)[C-](O)CO,144
CCOC(=O)[C](O)Br,CCOC(=O)[C-](O)Br,145
CC[C](O)C(=O)OCF,CC[C-](O)C(=O)OCF,146
CCOC(=O)[C](O)S,CCOC(=O)[C-](O)S,147
CCCOC(=O)[C](O)S,CCCOC(=O)[C-](O)S,147
CCOC(=O)[C](O)C=O,CCOC(=O)[C-](O)C=O,221
CCOC(=O)C([O])CC,CCOC(=O)C([O-])CC,227
CCOC(=O)C(C)[O],CCOC(=O)C(C)[O-],233
CC([O])C(=O)OCO,CC([O-])C(=O)OCO,235
CCC([O])C(=O)OCS,CCC([O-])C(=O)OCS,241
CC([O])C(=O)OCS,CC([O-])C(=O)OCS,252
CCC([O])C(=O)OCF,CCC([O-])C(=O)OCF,253
CC(O)C(=O)OC[S],CC(O)C(=O)OC[S-],256
CCOC(=O)C(O)C[O],CCOC(=O)C(O)C[O-],258
CCC(O)C(=O)OC[S],CCC(O)C(=O)OC[S-],258
CCOC(=O)C(O)[S],CCOC(=O)C(O)[S-],263
CCCOC(=O)C(O)[S],CCCOC(=O)C(O)[S-],269
CCOC(=O)C([O])CO,CCOC(=O)C([O-])CO,274
CCOC(=O)C([O])C=O,CCOC(=O)C([O-])C=O,276